**Effects of one substituent (calculated, gas phase, 298.15 K, ±0.4 kcal/mol)**

**Bond dissociation enthalpy**

substituent: molecule | product | bond dissociation enthalpy (kcal/mol)
formyl: O=CN1CCC(Br)C1 | O=CN1[CH]C(Br)CC1 + [H] | 86.8
methoxycarbonyl: COC(=O)N1CCC(Br)C1 | COC(=O)N1[CH]C(Br)CC1 + [H] | 87.5
methylsulfonyl: CS(=O)(=O)N1CCC(Br)C1 | CS(=O)(=O)N1[CH]C(Br)CC1 + [H] | 87.5
carboxy: O=C(O)N1CCC(Br)C1 | O=C(O)N1[CH]C(Br)CC1 + [H] | 87.6
hydroxy: ON1CCC(Br)C1 | ON1[CH]C(Br)CC1 + [H] | 90.8

**Deprotonation enthalpy**

substituent: molecule | product | deprotonation enthalpy (kcal/mol)
fluoro: CC(=O)CCCF | CC(=O)[CH-]CCF | 360.8
methoxycarbonyl: COC(=O)CCCC(C)=O | COC(=O)CC[CH-]C(C)=O | 362.7
tert-butyl: CC(=O)CCCC(C)(C)C | CC(=O)[CH-]CCC(C)(C)C | 364.0
methoxy: COCCCC(C)=O | COCC[CH-]C(C)=O | 364.4
cyclopropyl: CC(=O)CCCC1CC1 | CC(=O)[CH-]CCC1CC1 | 365.5

**Proton affinity**

substituent: molecule | product | proton affinity (kcal/mol)
H: CC(CO)c1ccc(N)cc1 | CC(C[OH2+])c1ccc(N)cc1 | 199.3
ethyl: CCCC(CO)c1ccc(N)cc1 | CCCC(C[OH2+])c1ccc(N)cc1 | 200.1
isopropyl: CC(C)CC(CO)c1ccc(N)cc1 | CC(C)CC(C[OH2+])c1ccc(N)cc1 | 201.3
allyl: C=CCCC(CO)c1ccc(N)cc1 | C=CCCC(C[OH2+])c1ccc(N)cc1 | 201.7
cyanomethyl: N#CCCC(CO)c1ccc(N)cc1 | N#CCCC(C[OH2+])c1ccc(N)cc1 | 203.3